**Tautomeric equilibria, calculated (gas phase, 298.15 K, ±0.6 kcal/mol)**

tautomer A: tautomer B, ΔH (A to B) (kcal/mol), ΔG (A to B) (kcal/mol)
- CC(O)=Cc1ccc(P(C)C)cc1: CC(=O)Cc1ccc(P(C)C)cc1, -7.2, -8.2
- C=C(O)Cc1ccc(P(C)C)cc1: CC(=O)Cc1ccc(P(C)C)cc1, -11.2, -11.9
- NCC=CC=[N+]([O-])O: NCC=CC[N+](=O)[O-], -6.2, -6.5
- O=[N+]([O-])C=CC(O)=Cc1ccccc1: O=C(C=C[N+](=O)[O-])Cc1ccccc1, -1.6, -2.2
- [O-][N+](O)=C=CC(O)=Cc1ccccc1: O=C(C=C[N+](=O)[O-])Cc1ccccc1, -41.9, -41.5
- O=C(C=C=[N+]([O-])O)Cc1ccccc1: O=C(C=C[N+](=O)[O-])Cc1ccccc1, -35.5, -35.1
- N#Cc1ccc(-c2cc(C#N)[nH]n2)cc1: N#Cc1ccc(-c2cc(C#N)n[nH]2)cc1, 0.7, 0.7
- CSCC=NC=CO: CSCC=NCC=O, 0.3, 0.1
- N=C1N=C2C=CC(C(N)=O)C=C2N1: NC(=O)c1ccc2nc(N)[nH]c2c1, -31.3, -30.8
- NC(=O)c1ccc2[nH]c(N)nc2c1: NC(=O)c1ccc2nc(N)[nH]c2c1, -0.5, -0.5
- N=C(O)c1ccc2nc(N)[nH]c2c1: NC(=O)c1ccc2nc(N)[nH]c2c1, -11.7, -11.9
- N=C(O)c1ccc2[nH]c(=N)[nH]c2c1: NC(=O)c1ccc2nc(N)[nH]c2c1, -18.5, -18.3
- CCCNC(O)=CC1CC1: CCCNC(=O)CC1CC1, -23.0, -23.0
- CCCN=C(O)CC1CC1: CCCNC(=O)CC1CC1, -14.3, -14.4